## Computed conformers (gas phase, atoms numbered as in the SMILES, hydrogens last, ±0.4 kJ/mol)

### COC(=O)CNS(=O)(=O)C[N+](=O)[O-]

conformer: shape, ΔE (kJ/mol)
1: C1-O2-C3-O4 0°; O2-C3-C5-N6 179°; C3-C5-N6-S7 -138°; C5-N6-S7-O8 149°; N6-S7-C10-N11 73°, 0.0
2: C1-O2-C3-O4 1°; O2-C3-C5-N6 -169°; C3-C5-N6-S7 -173°; C5-N6-S7-O8 -45°; N6-S7-C10-N11 62°, 2.2
3: C1-O2-C3-O4 3°; O2-C3-C5-N6 93°; C3-C5-N6-S7 -101°; C5-N6-S7-O8 -41°; N6-S7-C10-N11 66°, 5.3
4: C1-O2-C3-O4 1°; O2-C3-C5-N6 23°; C3-C5-N6-S7 172°; C5-N6-S7-O8 178°; N6-S7-C10-N11 64°, 8.0

### CON(Cl)C(=O)O

1: C1-O2-N3-Cl4 89°; O2-N3-C5-O6 -159°; N3-C5-O7-H11 -13°; hydrogen bond O7-H···O2 1.89 Å, 0.0
2: C1-O2-N3-Cl4 93°; O2-N3-C5-O6 -151°; N3-C5-O7-H11 174°, 2.0
3: C1-O2-N3-Cl4 92°; O2-N3-C5-O6 26°; N3-C5-O7-H11 -173°, 3.5
4: C1-O2-N3-Cl4 -92°; O2-N3-C5-O6 -28°; N3-C5-O7-H11 -12°, 10.8

### CS[C@@]1(C(=O)OC2CCCC2)CC[C@@H](Cc2ccnnc2)C1

1: C1-S2-C3-C4 -69°; S2-C3-C4-O5 91°; C3-C4-O6-C7 170°; C4-O6-C7-C8 -79°; C13-C14-C15-C16 -60°, 0.0
2: C1-S2-C3-C4 -63°; S2-C3-C4-O5 -98°; C3-C4-O6-C7 -178°; C4-O6-C7-C8 -165°; C13-C14-C15-C16 -64°, 5.2
3: C1-S2-C3-C4 68°; S2-C3-C4-O5 -93°; C3-C4-O6-C7 -173°; C4-O6-C7-C8 -167°; C13-C14-C15-C16 178°, 5.7
4: C1-S2-C3-C4 -68°; S2-C3-C4-O5 91°; C3-C4-O6-C7 177°; C4-O6-C7-C8 -165°; C13-C14-C15-C16 -62°, 6.1
5: C1-S2-C3-C4 57°; S2-C3-C4-O5 -98°; C3-C4-O6-C7 -173°; C4-O6-C7-C8 76°; C13-C14-C15-C16 -63°, 9.4

### CS[C@@]1(C(=O)OC2CCCC2)CC[C@H](Cc2ccnnc2)C1

1: C1-S2-C3-C4 -80°; S2-C3-C4-O5 -99°; C3-C4-O6-C7 -175°; C4-O6-C7-C8 74°; C13-C14-C15-C16 -179°, 0.0
2: C1-S2-C3-C4 66°; S2-C3-C4-O5 -86°; C3-C4-O6-C7 -178°; C4-O6-C7-C8 -78°; C13-C14-C15-C16 -54°, 1.6
3: C1-S2-C3-C4 -70°; S2-C3-C4-O5 89°; C3-C4-O6-C7 173°; C4-O6-C7-C8 171°; C13-C14-C15-C16 65°, 3.5
4: C1-S2-C3-C4 62°; S2-C3-C4-O5 -92°; C3-C4-O6-C7 -173°; C4-O6-C7-C8 75°; C13-C14-C15-C16 -59°, 6.4

### C/C=C/OC[C@@H]1CO1

1: C2-C3-O4-C5 -1°; C3-O4-C5-C6 -179°; O4-C5-C6-C7 -96°, 0.0
2: C2-C3-O4-C5 0°; C3-O4-C5-C6 180°; O4-C5-C6-C7 154°, 0.5
3: C2-C3-O4-C5 4°; C3-O4-C5-C6 -77°; O4-C5-C6-C7 174°, 2.4
4: C2-C3-O4-C5 1°; C3-O4-C5-C6 -80°; O4-C5-C6-C7 -92°, 5.3

### NCc1oc(C(F)(F)F)cc1Cc1ccccc1

1: H19-N1-C2-C3 59°; N1-C2-C3-O4 82°; O4-C5-C6-F7 -61°; C10-C11-C12-C13 -119°; C11-C12-C13-C14 -122°, 0.0
2: H19-N1-C2-C3 56°; N1-C2-C3-O4 79°; O4-C5-C6-F7 -179°; C10-C11-C12-C13 -102°; C11-C12-C13-C14 70°, 1.2
3: H19-N1-C2-C3 -60°; N1-C2-C3-O4 83°; O4-C5-C6-F7 -177°; C10-C11-C12-C13 -69°; C11-C12-C13-C14 -63°, 2.7
4: H19-N1-C2-C3 -57°; N1-C2-C3-O4 -65°; O4-C5-C6-F7 57°; C10-C11-C12-C13 55°; C11-C12-C13-C14 61°, 3.0
5: H19-N1-C2-C3 68°; N1-C2-C3-O4 81°; O4-C5-C6-F7 -179°; C10-C11-C12-C13 -125°; C11-C12-C13-C14 56°, 4.7